Geometry (computed, gas phase, Å, at the energy minimum)

CN(C)[C@H]1C[C@](Cl)(C(N)=O)[C@@H]1S(N)(=O)=O, C7H14ClN3O3S:

29
C7H14ClN3O3S
H 0.4752 -1.5783 0.0949
O -2.0491 1.2010 -1.2073
C 0.7366 0.5232 -1.5480
C -0.1686 -0.7077 -0.0253
S -1.5230 -1.0110 1.0962
O -0.9499 -1.5943 2.2674
H -3.4663 0.0646 -2.8890
C 2.7678 -0.4050 0.6472
H 1.0256 1.9800 2.1852
H -2.3562 -1.2426 -3.1635
H 0.0071 1.4458 0.2570
N 1.8799 0.7410 0.7363
H 2.5641 1.2480 2.6392
H 2.9373 -0.6803 -0.3916
Cl -0.1586 -1.9539 -2.5199
H 1.0920 0.2621 2.6625
H 3.7289 -0.1387 1.0826
O -2.5204 -1.6831 0.3269
H -2.4191 0.9941 0.7726
H 2.3847 -1.2835 1.1849
H 1.6468 0.0415 -1.8930
C 1.6185 1.0675 2.1308
N -2.5535 -0.3384 -2.7769
H -1.5705 0.8857 2.2421
C -0.4333 -0.4942 -1.5343
C 0.6607 0.6190 -0.0120
H 0.5607 1.4418 -2.0995
N -2.1475 0.4149 1.5608
C -1.7697 0.1813 -1.8265

Rotational constants (GHz): 0.618, 0.467, 0.367

CN(C)[C@H]1C[C@@](Cl)(C(N)=O)[C@@H]1S(N)(=O)=O, C7H14ClN3O3S:

29
C7H14ClN3O3S
N 0.2604 2.2948 -2.7698
C 0.5948 1.4539 -0.5219
H 1.3352 -1.8159 2.6952
H 2.0177 -3.0636 1.6343
C 1.7291 -2.0161 1.6869
H -2.6111 1.9118 0.9147
C -0.3412 0.2156 -0.5626
H -3.3754 0.4104 1.1312
H -0.9073 -2.4207 1.8014
H -0.1062 -3.6340 0.7831
C 0.3873 -0.3447 0.6811
H -0.7273 2.2381 -2.5763
H -0.0944 -0.3855 -1.4415
C 1.5327 0.6459 0.3814
H 2.3050 0.1816 -0.2291
C -0.4185 -2.5926 0.8299
H 2.6184 -1.4077 1.5355
N 0.7474 -1.7403 0.6491
Cl -0.0884 2.8650 0.3457
H 0.5884 2.6451 -3.6509
O -2.3248 1.4603 -1.6228
N -2.5516 0.9078 0.8260
O -2.6970 -0.8681 -0.8495
S -2.1026 0.4165 -0.6645
H -0.1556 -0.0628 1.5951
O 2.3784 1.9849 -2.0114
H 1.9767 1.1836 1.2122
C 1.1756 1.9481 -1.8453
H -1.1454 -2.4112 0.0427

Rotational constants (GHz): 0.578, 0.474, 0.341

CN(C)[C@H]1C[C@H](Cl)CS[C@H]1/C=N/O, C8H15ClN2OS:

28
C8H15ClN2OS
C -0.7379 1.2534 0.5494
H 0.0515 -2.6211 -3.9163
H -2.6944 1.8695 1.1456
H 3.3626 -0.2344 -0.6636
H 1.4552 2.5655 0.0962
H 2.3105 1.6706 1.3708
H 0.5503 -0.0672 1.6540
C -0.3051 -1.2045 0.0588
H 3.0185 1.8538 -0.2443
H 0.3909 -2.0193 0.2494
H 2.1174 -1.4669 -0.6953
C 0.2801 0.1120 0.6005
H -0.2978 2.1557 0.9649
Cl -1.7563 0.9549 3.0622
H 2.7419 -0.8791 0.8668
N -0.0301 -2.0644 -2.1409
C -2.7701 -0.2381 0.8322
C 2.4669 -0.5890 -0.1591
O -0.4035 -1.8967 -3.4821
C 2.0854 1.7038 0.2936
H -3.0806 -0.0964 -0.2055
H -0.9781 1.4664 -0.4966
S -1.7773 -1.7304 0.9845
N 1.4674 0.4727 -0.1843
C -2.0428 1.0095 1.2905
C -0.5620 -1.1678 -1.4109
H -3.6626 -0.4060 1.4319
H -1.1998 -0.4065 -1.8522

Rotational constants (GHz): 0.793, 0.471, 0.345

CN(C)[C@H]1C[C@H](Cl)CS[C@H]1/C=N\O, C8H15ClN2OS:

28
C8H15ClN2OS
C -1.0025 0.5860 -0.0505
H 1.3284 -2.5174 -1.3238
H -0.5302 -1.1954 -2.6139
H 2.5589 -1.5229 -0.5156
H 1.4529 0.2519 1.2877
C 0.8269 -0.6427 1.2207
H -0.4320 0.5786 -2.5187
C -0.3303 1.9217 -0.1099
H -0.5880 -1.5054 -0.1489
C 0.0010 -0.5776 -0.0658
C 0.1474 -0.3395 -2.4705
H -2.0468 3.4948 -1.9524
H 0.5772 2.0998 0.4511
H -0.4326 1.3056 2.8001
N -0.7158 2.9365 -0.7817
C 0.0308 -0.7539 2.5113
C 1.8349 -1.5400 -1.3245
H 0.7225 -0.7464 3.3520
H -1.5618 0.2085 3.5994
O -1.8899 2.6618 -1.5033
H 1.4984 -1.4961 1.1822
N 0.8957 -0.4295 -1.2211
S -2.1599 0.4802 1.3464
H 0.8542 -0.3241 -3.2970
C -0.9759 0.3638 2.6956
H 2.3863 -1.4429 -2.2568
Cl -0.7781 -2.3545 2.6092
H -1.6720 0.4991 -0.9011

Rotational constants (GHz): 0.794, 0.510, 0.359